## Proton affinities of CSc1nc(C(C)(C)C)co1 (computed, isolated molecules, 298.15 K, ±0.02 eV)

ion formed: atom | proton affinity (eV)
CSc1[nH+]c(C(C)(C)C)co1: N | 9.664
C[SH+]c1nc(C(C)(C)C)co1: S | 8.210